Computed isomers of C13H16ClNO (gas phase, 298.15 K, ±3 kJ/mol)

isomer,ΔH relative to the lowest isomer listed (kJ/mol)
O=C(Cc1ccc(Cl)cc1)NCC1CCC1,0.0
C=C[C@@H](OC/C=C\CCl)c1ccc(N)cc1,123.1
C=C[C@@H](CN)OC/C=C/c1ccc(Cl)cc1,130.2
C=C[C@@H](CCl)N/C=C/c1ccc(OC)cc1,132.1
C=CO[C@@H](/C=C/c1ccc(Cl)cc1)N(C)C,146.3